Calculated effects of one substituent (isolated molecules, 298.15 K, ±2 kJ/mol)

Bond dissociation enthalpy

substituent,molecule,product,bond dissociation enthalpy (kJ/mol)
dimethylamino,CN(C)NC(C(=O)O)C(C)(C)C,CN(C)[NH] + CC(C)(C)[CH]C(=O)O,246.1
isopropenyl,C=C(C)NC(C(=O)O)C(C)(C)C,C=C(C)[NH] + CC(C)(C)[CH]C(=O)O,279.0
2-hydroxyethyl,CC(C)(C)C(NCCO)C(=O)O,CC(C)(C)[CH]C(=O)O + [NH]CCO,321.3
2-oxopropyl,CC(=O)CNC(C(=O)O)C(C)(C)C,CC(=O)C[NH] + CC(C)(C)[CH]C(=O)O,324.1
H,CC(C)(C)C(N)C(=O)O,CC(C)(C)[CH]C(=O)O + [NH2],335.5
trifluoromethyl,CC(C)(C)C(NC(F)(F)F)C(=O)O,CC(C)(C)[CH]C(=O)O + [NH]C(F)(F)F,357.3

substituent,molecule,product,bond dissociation enthalpy (kJ/mol)
methoxy,COCOC(=O)COC,COCO[C]=O + [CH2]OC,359.6
amino,COCC(=O)OCN,[CH2]OC + NCO[C]=O,360.7
methylthio,COCC(=O)OCSC,[CH2]OC + CSCO[C]=O,363.4
aminomethyl,COCC(=O)OCCN,[CH2]OC + NCCO[C]=O,364.7
isopropyl,COCC(=O)OCC(C)C,[CH2]OC + CC(C)CO[C]=O,365.2
cyclopropyl,COCC(=O)OCC1CC1,[CH2]OC + O=[C]OCC1CC1,365.4
phenyl,COCC(=O)OCc1ccccc1,[CH2]OC + O=[C]OCc1ccccc1,366.1
propynyl,CC#CCOC(=O)COC,CC#CCO[C]=O + [CH2]OC,366.3
benzyl,COCC(=O)OCCc1ccccc1,[CH2]OC + O=[C]OCCc1ccccc1,366.5
hydroxymethyl,COCC(=O)OCCO,[CH2]OC + O=[C]OCCO,367.2
acetoxy,COCC(=O)OCOC(C)=O,[CH2]OC + CC(=O)OCO[C]=O,367.5
ethynyl,C#CCOC(=O)COC,C#CCO[C]=O + [CH2]OC,368.3
4-cyanophenyl,COCC(=O)OCc1ccc(C#N)cc1,[CH2]OC + N#Cc1ccc(CO[C]=O)cc1,368.8
chloromethyl,COCC(=O)OCCCl,[CH2]OC + O=[C]OCCCl,369.3
hydroxy,COCC(=O)OCO,[CH2]OC + O=[C]OCO,370.5
methylsulfonyl,COCC(=O)OCS(C)(=O)=O,[CH2]OC + CS(=O)(=O)CO[C]=O,373.0
cyano,COCC(=O)OCC#N,[CH2]OC + N#CCO[C]=O,375.1
carboxy,COCC(=O)OCC(=O)O,[CH2]OC + O=[C]OCC(=O)O,375.2
formyl,COCC(=O)OCC=O,[CH2]OC + O=[C]OCC=O,375.4
nitro,COCC(=O)OC[N+](=O)[O-],[CH2]OC + O=[C]OC[N+](=O)[O-],382.6

Proton affinity

substituent,molecule,product,proton affinity (kJ/mol)
cyano,CC(=O)Nc1ccc(C#N)nn1,CC(=O)Nc1ccc(C#N)[nH+]n1,875.9
trifluoromethyl,CC(=O)Nc1ccc(C(F)(F)F)nn1,CC(=O)Nc1ccc(C(F)(F)F)[nH+]n1,891.5
fluoro,CC(=O)Nc1ccc(F)nn1,CC(=O)Nc1ccc(F)[nH+]n1,891.6
chloro,CC(=O)Nc1ccc(Cl)nn1,CC(=O)Nc1ccc(Cl)[nH+]n1,909.1
hydroxy,CC(=O)Nc1ccc(O)nn1,CC(=O)Nc1ccc(O)[nH+]n1,916.3
mercapto,CC(=O)Nc1ccc(S)nn1,CC(=O)Nc1ccc(S)[nH+]n1,924.3
acetyl,CC(=O)Nc1ccc(C(C)=O)nn1,CC(=O)Nc1ccc(C(C)=O)[nH+]n1,924.5
H,CC(=O)Nc1cccnn1,CC(=O)Nc1ccc[nH+]n1,929.3
ethynyl,C#Cc1ccc(NC(C)=O)nn1,C#Cc1ccc(NC(C)=O)n[nH+]1,933.6
methoxy,COc1ccc(NC(C)=O)nn1,COc1ccc(NC(C)=O)n[nH+]1,935.3
methoxycarbonyl,COC(=O)c1ccc(NC(C)=O)nn1,COC(=O)c1ccc(NC(C)=O)n[nH+]1,941.0
methylthio,CSc1ccc(NC(C)=O)nn1,CSc1ccc(NC(C)=O)n[nH+]1,941.9
acetoxy,CC(=O)Nc1ccc(OC(C)=O)nn1,CC(=O)Nc1ccc(OC(C)=O)[nH+]n1,944.0
methyl,CC(=O)Nc1ccc(C)nn1,CC(=O)Nc1ccc(C)[nH+]n1,949.2
ethyl,CCc1ccc(NC(C)=O)nn1,CCc1ccc(NC(C)=O)n[nH+]1,953.6
hydroxymethyl,CC(=O)Nc1ccc(CO)nn1,CC(=O)Nc1ccc(CO)[nH+]n1,953.8
isopropyl,CC(=O)Nc1ccc(C(C)C)nn1,CC(=O)Nc1ccc(C(C)C)[nH+]n1,959.4
benzyl,CC(=O)Nc1ccc(Cc2ccccc2)nn1,CC(=O)Nc1ccc(Cc2ccccc2)[nH+]n1,969.2
aminomethyl,CC(=O)Nc1ccc(CN)nn1,CC(=O)Nc1ccc(CN)[nH+]n1,977.4
dimethylamino,CC(=O)Nc1ccc(N(C)C)nn1,CC(=O)Nc1ccc(N(C)C)[nH+]n1,981.1